Computed heats of reaction (gas phase, 298.15 K, ±0.8 kcal/mol):

reaction: ΔH (kcal/mol)
COP(=O)(OC)OCCCCC#N + water (O) → COP(=O)(O)OC + N#CCCCCO: 4.4
COP(=O)(OC)OCCCCC#N + methane (C) → acetonitrile (CC#N) + CCCCOP(=O)(OC)OC: 3.5
COP(=O)(OC)OCCCCC#N + water (O) → COP(=O)(OC)OCCCCC(N)=O: -17.4
COP(=O)(OC)OCCCCC#N + chlorine (ClCl) → COP(=O)(OC)OCCC(Cl)CC#N + hydrogen chloride (Cl): -28.3
COP(=O)(OC)OCCCCC#N + methane (C) → hydrogen cyanide (C#N) + CCCCCOP(=O)(OC)OC: 12.4
COP(=O)(OC)OCCCCC#N + chlorine (ClCl) → COP(=O)(OC)OCC(Cl)CCC#N + hydrogen chloride (Cl): -29.5
COP(=O)(OC)OCCCCC#N + water (O) → methanol (CO) + COP(=O)(O)OCCCCC#N: 4.4
COP(=O)(OC)OCCCCOC(C)=O + methane (C) → CCCCOC(C)=O + trimethyl phosphate (COP(=O)(OC)OC): 8.9
COP(=O)(OC)OCCCCOC(C)=O + water (O) → methanol (CO) + COP(=O)(O)OCCCCOC(C)=O: 0.8
COP(=O)(OC)OCCCCOC(C)=O + chlorine (ClCl) → COP(=O)(OC)OC(Cl)CCCOC(C)=O + hydrogen chloride (Cl): -29.1
COP(=O)(OC)OCCCCOC(C)=O + methane (C) → ethane (CC) + COP(=O)(OC)OCCCCOC=O: 12.0
COP(=O)(OC)OCCCCOC(C)=O + chlorine (ClCl) → COP(=O)(OC)OCCCC(Cl)OC(C)=O + hydrogen chloride (Cl): -28.9
COP(=O)(OC)OCCCCOC(C)=O + water (O) → acetic acid (CC(=O)O) + COP(=O)(OC)OCCCCO: 4.7
COP(=O)(OC)OCCCCOC(C)=O + water (O) → CC(=O)OCCCCO + COP(=O)(O)OC: 6.0
COP(=O)(OC)OCCCCS + water (O) → methanol (CO) + COP(=O)(O)OCCCCS: 4.3
COP(=O)(OC)OCCCCS + chlorine (ClCl) → COP(=O)(OC)OCCCC(S)Cl + hydrogen chloride (Cl): -27.5
COP(=O)(OC)OCCCCS + water (O) → COP(=O)(O)OC + OCCCCS: 4.8
COP(=O)(OC)OCCCCS + methane (C) → CCCCOP(=O)(OC)OC + methanethiol (CS): 4.8
COP(=O)(OC)OCCCCS + methane (C) → CCCCS + trimethyl phosphate (COP(=O)(OC)OC): 7.4
COP(=O)(OC)OCCCCS + chlorine (ClCl) → COP(=O)(OC)OC(Cl)CCCS + hydrogen chloride (Cl): -30.7
CP(C)(=O)CCCCC1CC1 + chlorine (ClCl) → CP(C)(=O)C(Cl)CCCC1CC1 + hydrogen chloride (Cl): -29.0
CP(C)(=O)CCCCC1CC1 + methane (C) → methylcyclopropane (CC1CC1) + CCCCP(C)(C)=O: 3.3
CP(C)(=O)CCCCC1CC1 + hydrogen ([H][H]) → CCCCCCCP(C)(C)=O: -35.1
CP(C)(=O)CCCCC1CC1 + methane (C) → CCCCC1CC1 + trimethylphosphine oxide (CP(C)(C)=O): 2.1
CP(C)(=O)CCCCC1CC1 + hydrogen ([H][H]) → CC(C)CCCCP(C)(C)=O: -36.9
CP(C)(=O)CCCCC1CC1 + chlorine (ClCl) → CP(C)(=O)CC(Cl)CCC1CC1 + hydrogen chloride (Cl): -31.0